Computed acidities of C=CCC(=NO)C1CO1 (gas phase, 298.15 K, machine-learned potential, ±0.02 eV):

| ion formed | atom | deprotonation enthalpy (eV) |
| --- | --- | --- |
| C=CCC(=N[O-])C1CO1 | O | 15.360 |